Conformers (calculated, isolated molecules, atoms numbered as in the SMILES, hydrogens last, ±0.4 kJ/mol)

CC(=O)Nc1cccc(/C=N\[C@H]2CCCC[C@H]3CCC[C@H]32)c1:

conformer: shape | ΔE (kJ/mol)
1: C1-C2-N4-C5 176°; C2-N4-C5-C6 -172°; C8-C9-C10-N11 136°; C10-N11-C12-C13 110° | 0.0
2: C1-C2-N4-C5 -176°; C2-N4-C5-C6 -2°; C8-C9-C10-N11 138°; C10-N11-C12-C13 110° | 2.0
3: C1-C2-N4-C5 176°; C2-N4-C5-C6 3°; C8-C9-C10-N11 -49°; C10-N11-C12-C13 112° | 2.2
4: C1-C2-N4-C5 -177°; C2-N4-C5-C6 -4°; C8-C9-C10-N11 -48°; C10-N11-C12-C13 111° | 2.2
5: C1-C2-N4-C5 179°; C2-N4-C5-C6 -174°; C8-C9-C10-N11 134°; C10-N11-C12-C13 112° | 13.9

O=C(O)[C@H](CF)CCO:

1: O1-C2-O3-H10 178°; O1-C2-C4-C5 1°; C2-C4-C5-F6 175°; C2-C4-C7-C8 -102°; C4-C7-C8-O9 61°; hydrogen bond O3-H···O9 1.76 Å | 0.0
2: O1-C2-O3-H10 -1°; O1-C2-C4-C5 -141°; C2-C4-C5-F6 58°; C2-C4-C7-C8 -66°; C4-C7-C8-O9 72°; hydrogen bond O9-H···O1 2.13 Å | 0.5
3: O1-C2-O3-H10 -1°; O1-C2-C4-C5 130°; C2-C4-C5-F6 -68°; C2-C4-C7-C8 -178°; C4-C7-C8-O9 53° | 2.0
4: O1-C2-O3-H10 2°; O1-C2-C4-C5 -132°; C2-C4-C5-F6 57°; C2-C4-C7-C8 -64°; C4-C7-C8-O9 -65° | 3.7
5: O1-C2-O3-H10 0°; O1-C2-C4-C5 -15°; C2-C4-C5-F6 -77°; C2-C4-C7-C8 -179°; C4-C7-C8-O9 53° | 4.0

C=CC[C@H](C)N=O:

1: C1-C2-C3-C4 117°; C2-C3-C4-C5 -67°; C3-C4-N6-O7 -118° | 0.0
2: C1-C2-C3-C4 -118°; C2-C3-C4-C5 -176°; C3-C4-N6-O7 -122° | 0.6
3: C1-C2-C3-C4 119°; C2-C3-C4-C5 -68°; C3-C4-N6-O7 6° | 1.0
4: C1-C2-C3-C4 -113°; C2-C3-C4-C5 -65°; C3-C4-N6-O7 -120° | 2.0
5: C1-C2-C3-C4 -120°; C2-C3-C4-C5 54°; C3-C4-N6-O7 -124° | 3.0

C=C/N=C/C=C/C(C)=O:

1: C1-C2-N3-C4 180°; N3-C4-C5-C6 -180°; C5-C6-C7-C8 0° | 0.0
2: C1-C2-N3-C4 -179°; N3-C4-C5-C6 -179°; C5-C6-C7-C8 -176° | 4.1
3: C1-C2-N3-C4 180°; N3-C4-C5-C6 0°; C5-C6-C7-C8 -180° | 10.9
4: C1-C2-N3-C4 -180°; N3-C4-C5-C6 1°; C5-C6-C7-C8 0° | 12.1